Computed reaction energies (isolated molecules, 298.15 K, machine-learned potential, ±0.03 eV):

reaction: type, reaction enthalpy (eV), ΔG (eV), log10 K
CCc1cc(C(C)(C)C)n[nH]1 + ClCl = CC(C)(C)c1cc(CCCl)[nH]n1 + Cl: chlorination of a saturated carbon, -1.262, -1.215, 20.5
CCc1cc(C(C)(C)C)n[nH]1 + ClCl = CCc1[nH]nc(C(C)(C)C)c1Cl + Cl: chlorination of the aromatic ring, -1.200, -1.172, 19.8
CCc1cc(C(C)(C)C)n[nH]1 + C = CC + CCc1cc(C(C)C)n[nH]1: exchange of groups with methane, 0.206, 0.138, -2.3
CCc1cc(C(C)(C)C)n[nH]1 + O[N+](=O)[O-] = CCc1[nH]nc(C(C)(C)C)c1[N+](=O)[O-] + O: nitration of the aromatic ring with nitric acid, -1.233, -1.123, 19.0
CCc1cc(C(F)(F)F)[nH]n1 + ClCl = FC(F)(F)c1cc(CCCl)n[nH]1 + Cl: chlorination of a saturated carbon, -1.240, -1.201, 20.3
CCc1cc(C(F)(F)F)[nH]n1 + ClCl = CC(Cl)c1cc(C(F)(F)F)[nH]n1 + Cl: chlorination of a saturated carbon, -1.278, -1.242, 21.0
CCc1cc(C(F)(F)F)[nH]n1 + O[N+](=O)[O-] = CCc1n[nH]c(C(F)(F)F)c1[N+](=O)[O-] + O: nitration of the aromatic ring with nitric acid, -1.071, -0.973, 16.5
CCc1cc(C(F)(F)F)[nH]n1 + ClCl = CCc1n[nH]c(C(F)(F)F)c1Cl + Cl: chlorination of the aromatic ring, -1.115, -1.088, 18.4